Conformers, computed (gas phase, atoms numbered as in the SMILES, hydrogens last, from a machine-learned potential, ±0.1 kcal/mol)

**COCC[C@H]1CC[C@@H](OC(F)(F)F)[C@H]1O**

| conformer | shape | ΔE (kcal/mol) |
| --- | --- | --- |
| 1 | C1-O2-C3-C4 180°; O2-C3-C4-C5 -57°; C3-C4-C5-C6 -179°; C7-C8-O9-C10 -148°; C8-O9-C10-F11 -58° | 0.00 |
| 2 | C1-O2-C3-C4 177°; O2-C3-C4-C5 -83°; C3-C4-C5-C6 -61°; C7-C8-O9-C10 -102°; C8-O9-C10-F11 -65°; hydrogen bond O15-H···O2 1.78 Å | 0.15 |
| 3 | C1-O2-C3-C4 180°; O2-C3-C4-C5 59°; C3-C4-C5-C6 61°; C7-C8-O9-C10 -85°; C8-O9-C10-F11 -61° | 0.35 |
| 4 | C1-O2-C3-C4 -69°; O2-C3-C4-C5 -51°; C3-C4-C5-C6 -176°; C7-C8-O9-C10 -84°; C8-O9-C10-F11 179° | 1.28 |
| 5 | C1-O2-C3-C4 -178°; O2-C3-C4-C5 -64°; C3-C4-C5-C6 74°; C7-C8-O9-C10 -148°; C8-O9-C10-F11 -178° | 1.46 |

**COCC[C@H]1CC[C@@H](OC(F)(F)F)[C@@H]1O**

| conformer | shape | ΔE (kcal/mol) |
| --- | --- | --- |
| 1 | C1-O2-C3-C4 178°; O2-C3-C4-C5 73°; C3-C4-C5-C6 172°; C7-C8-O9-C10 -91°; C8-O9-C10-F11 56°; hydrogen bond O15-H···O2 1.84 Å | 0.00 |
| 2 | C1-O2-C3-C4 178°; O2-C3-C4-C5 58°; C3-C4-C5-C6 61°; C7-C8-O9-C10 -161°; C8-O9-C10-F11 -179° | 2.38 |
| 3 | C1-O2-C3-C4 174°; O2-C3-C4-C5 -64°; C3-C4-C5-C6 169°; C7-C8-O9-C10 -86°; C8-O9-C10-F11 -62° | 2.54 |
| 4 | C1-O2-C3-C4 175°; O2-C3-C4-C5 -64°; C3-C4-C5-C6 172°; C7-C8-O9-C10 -156°; C8-O9-C10-F11 65° | 2.67 |
| 5 | C1-O2-C3-C4 -175°; O2-C3-C4-C5 -50°; C3-C4-C5-C6 -170°; C7-C8-O9-C10 -175°; C8-O9-C10-F11 44°; hydrogen bond O15-H···O2 1.98 Å | 3.19 |